## Enthalpies of isomers (calculated, gas phase, 298.15 K)

### C9H12O3 (±0.9 kJ/mol)

isomer: enthalpy above the lowest of these (kJ/mol)
- C=C/C=C(\C(=O)COC)[C@@H]1CO1: 5
- C=C/C=C(/C(=O)COC)[C@@H]1CO1: 0

### C14H13N (±3 kJ/mol)

- C#CC[C@@H]1CC[C@H]1c1ccc(C#N)cc1: 175
- CC#C[C@@H]1CC[C@H]1c1ccc(C#N)cc1: 160
- N#Cc1ccc(C2=C[C@@H](C3CC3)C2)cc1: 153
- C=C/C(=C/c1ccc(C#N)cc1)C1CC1: 121
- C=C[C@@H]1CCC=C1c1ccc(C#N)cc1: 34
- N#Cc1ccc(C2=C[C@@H]3CC[C@H]2C3)cc1: 0

### C12H14O2 (±3 kJ/mol)

- C=CCOC/C=C\Oc1ccccc1: 22
- C=CCO[C@@H](C=C)Oc1ccccc1: 0
- C=C(/C=C/Oc1ccccc1)COC: 0

### C8H12O3S2 (±1 kJ/mol)

- C=C[C@@H](OC(C)=O)S/C=C\[S@@](C)=O: 10
- C=C[C@@H](OC(C)=O)S/C=C\[S@](C)=O: 10
- C=C[C@@H](OC(C)=O)S/C=C/[S@@](C)=O: 0
- C=C[C@@H](OC(C)=O)S/C=C/[S@](C)=O: 0

### C15H19N5OS (±4 kJ/mol)

- CC1(CN(N)c2cc(S)cc3cnnc(/C=N\O)c23)CCC1: 447
- C=Cc1c(CO)nnc(C#N)c1NC[C@@]12CCC[C@]1(NC)S2: 265
- NN[C@@]1(OCc2ccccc2)CSCCc2ncnnc2C1: 246
- C[C@@H]1SCCC[C@H]1COc1nnc(/N=C/c2ccccn2)[nH]1: 113
- CC(=O)n1nnc(CCC[C@@H]2CCc3cnc(S)cc3C2)n1: 79
- C[C@@H](Nc1ncc2cscc2n1)[C@@H]1C[C@H]2CCN[C@H]2N1C=O: 0

### C8H13BF3NO3 (±1.1 kJ/mol)

- OB(O)N1CC[C@@H]2CCOC[C@]21C(F)(F)F: 14
- OB(O)N1CC[C@@H]2CCOC[C@@]21C(F)(F)F: 0

### C5H10N2O (±0.8 kJ/mol)

- C/N=C(/CN)C(C)=O: 12
- C/N=C(\CN)C(C)=O: 0

### C11H27N4OP (±1.1 kJ/mol)

- CO[C@@]1([C@@H](C)CN)C[C@H](CN)[C@@H]1[P@](C)CNN: 22
- CO[C@@]1([C@@H](C)CN)C[C@@H](CN)[C@@H]1[P@@](C)CNN: 10
- CO[C@@]1([C@@H](C)CN)C[C@@H](CN)[C@@H]1[P@](C)CNN: 0
- CO[C@@]1([C@@H](C)CN)C[C@@H](CN)[C@H]1[P@@](C)CNN: 0